Geometry (calculated, gas phase, Å, at the energy minimum):

18
C6H11N
C -0.0185 0.5671 1.5048
H -0.1469 2.0959 -0.0238
C 0.6126 -0.6549 -0.5178
C -0.2590 -0.7019 0.7162
N -1.5327 -1.7471 -1.1492
H -0.4244 -1.6372 1.2298
H -2.4916 -1.7889 -0.8316
C 0.6271 1.5373 0.5016
H 0.6730 0.3503 2.3210
H -0.9277 0.9786 1.9449
H 1.4860 1.1090 -1.4708
H -1.3028 0.4008 -0.9046
H 2.3981 0.4435 -0.1203
C -0.8809 -0.5663 -0.6435
C 1.3903 0.6428 -0.4893
H -1.5497 -1.7401 -2.1600
H 1.0735 -1.5564 -0.8928
H 1.2735 2.2674 0.9854

Structure: N[C@H]1[C@@H]2CCC[C@H]12

19
C7H10O2
C 1.3640 0.6575 0.5170
H -0.3315 -2.0346 -0.1001
O -2.9420 0.9226 0.6517
H 2.3616 1.0604 0.3455
C -1.6932 0.3994 0.6405
C 1.3942 -0.8862 0.6067
H -1.6018 1.3121 -1.2929
C -0.0343 -0.2404 -1.2883
H 0.7668 1.8595 -1.2832
C 0.4802 -1.4375 -0.5126
H 1.0385 -2.0761 -1.1962
H 2.4123 -1.2490 0.4709
C -0.9989 0.7254 -0.6170
H 1.0496 -1.2192 1.5801
O -1.2666 -0.2401 1.5702
H 0.9898 1.0986 1.4396
H -0.1569 -0.3275 -2.3577
H -3.3256 0.6641 1.4991
C 0.4938 1.0109 -0.6734

Structure: O=C(O)[C@H]1[C@H]2CCC[C@H]21

19
C7H10O2
H -2.1263 1.9172 0.9579
O 1.8030 -2.2982 -0.8921
C 0.9070 -0.1578 -0.3382
C -1.5164 0.6134 -0.7007
O 3.0870 -0.4773 -1.1337
H -0.0434 0.8066 2.3323
H -1.4253 1.2334 -1.5922
H -0.4842 2.1648 0.4058
H -2.5258 0.1987 -0.6870
C -0.0323 -0.6814 0.7320
H 3.6908 -1.1728 -1.4230
C -0.7085 0.3642 1.5910
H 1.1973 0.8817 -0.3273
C 1.9358 -1.1024 -0.8034
H -0.6569 -1.3961 -1.2977
H 0.1991 -1.6590 1.1273
C -0.5262 -0.5298 -0.6669
C -1.2408 1.4030 0.5899
H -1.5339 -0.1082 2.1260

Structure: O=C(O)[C@@H]1[C@H]2CCC[C@H]21

22
C8H12O2
H -1.8194 -1.3929 1.1134
H -2.1040 1.5677 1.7360
C -1.4737 0.6822 1.6334
H 3.9907 -1.2648 -2.1676
C -1.9282 -0.1125 -0.6300
C 0.5095 -0.1204 0.2006
C 1.9433 0.1220 -0.1661
H 0.3050 -1.1133 0.5800
C -0.5587 0.5314 -0.6297
O 1.8775 -1.8378 -1.5817
C -2.2156 -0.4131 0.8499
H -3.2811 -0.4307 1.0710
H 2.0807 1.1206 -0.5854
C -0.2773 1.0260 0.7712
C 2.4646 -0.8753 -1.1654
H -2.6564 0.6021 -1.0183
H -1.9770 -1.0080 -1.2493
H 2.5972 0.0709 0.7079
H -0.2434 1.1027 -1.4921
H 0.2399 1.9615 0.9351
O 3.7252 -0.5729 -1.5493
H -1.1989 0.3547 2.6365

Structure: O=C(O)C[C@@H]1[C@H]2CCC[C@H]21

18
C7H10O
H -0.0682 1.2931 -1.0755
H -0.3989 -1.5366 -1.7723
H -1.3038 -0.6183 1.9663
C 0.3016 0.2902 0.9055
C 0.7044 0.9053 -0.4261
O 2.9508 1.3192 0.2199
H 1.7753 -1.0109 -0.1615
C -0.3934 -1.4098 -0.6901
H 0.9477 0.5252 1.7384
H -0.3420 -2.4032 -0.2410
H 2.0394 2.4986 -1.1247
H -1.9467 0.0856 -0.9177
C -1.6335 -0.6551 -0.1828
C 1.9879 1.6284 -0.4483
H -1.7409 0.9551 1.3086
C 0.7788 -0.5953 -0.1899
C -1.1770 0.0445 1.1085
H -2.4815 -1.3161 -0.0175

Structure: O=C[C@H]1[C@@H]2CCC[C@H]12

18
C7H10O
H -2.0640 -1.0315 1.1318
C -0.5039 0.4871 1.3304
H 2.1959 0.8751 -0.9297
H -0.4865 0.1776 2.3756
H -0.7159 -1.6429 -1.2478
O 0.5757 2.0458 -2.4792
H 1.8408 -1.4202 -0.1995
C -0.3984 -1.4328 -0.2264
C 0.9695 -0.7840 -0.1539
C 0.2207 1.3032 -1.5897
H 1.7294 0.6037 1.4458
H -0.8887 1.5065 1.3055
C -1.3723 -0.4798 0.4981
C 1.1713 0.6256 -0.6910
C 0.9061 0.3737 0.7859
H -1.9823 0.0666 -0.2175
H -0.8525 1.1154 -1.4333
H -0.3449 -2.3890 0.2947

Structure: O=C[C@@H]1[C@@H]2CCC[C@H]12